# Computed conformers (isolated molecules, atoms numbered as in the SMILES, hydrogens last, machine-learned potential, ±0.4 kJ/mol)

## CC(C)C[C@H](Cl)c1ccc(Cl)cc1

conformer: shape | relative energy (kJ/mol)
1: C1-C2-C4-C5 61°; C2-C4-C5-Cl6 -179°; C4-C5-C7-C8 57° | 0.0
2: C1-C2-C4-C5 -180°; C2-C4-C5-Cl6 -59°; C4-C5-C7-C8 -111° | 0.3
3: C1-C2-C4-C5 153°; C2-C4-C5-Cl6 -172°; C4-C5-C7-C8 -114° | 6.2
4: C1-C2-C4-C5 -75°; C2-C4-C5-Cl6 -172°; C4-C5-C7-C8 -121° | 8.1
5: C1-C2-C4-C5 -144°; C2-C4-C5-Cl6 68°; C4-C5-C7-C8 -82° | 9.3

## O=C1C[C@H](C2CC2)CN1C1CC1

1: C3-C4-C5-C6 156°; C8-N9-C10-C11 68° | 0.0
2: C3-C4-C5-C6 159°; C8-N9-C10-C11 -67° | 0.2
3: C3-C4-C5-C6 158°; C8-N9-C10-C11 -62° | 2.6
4: C3-C4-C5-C6 44°; C8-N9-C10-C11 -66° | 3.5
5: C3-C4-C5-C6 -74°; C8-N9-C10-C11 137° | 4.9